# Computed tautomeric equilibria (gas phase, 298.15 K, ±1.5 kJ/mol)

tautomer A       tautomer B       ΔH (A to B) (kJ/mol)  ΔG (A to B) (kJ/mol)
C=C(O)OCC(=O)Cl  CC(=O)OCC(=O)Cl  -115                  -117
CC(=O)OC=C(O)Cl  CC(=O)OCC(=O)Cl  -82                   -81
C=C(O)OC=C(O)Cl  CC(=O)OCC(=O)Cl  -189                  -190